Acidities of COCC=CC(=O)O, calculated (isolated molecules, 298.15 K, ±0.5 kcal/mol)

ion formed: atom; deprotonation enthalpy (kcal/mol)
COCC=CC(=O)[O-]: O; 342.6